## Geometry and vibrations (calculated, isolated molecules, Å, at the energy minimum)

### COCc1ccncc1, C7H9NO

18
COCc1ccncc1
C -2.853 1.272 -0.406
O -1.795 0.341 -0.386
C -0.620 0.916 0.122
C 0.496 -0.086 0.118
C 1.763 0.285 0.561
C 2.784 -0.653 0.547
N 2.630 -1.914 0.131
C 1.411 -2.257 -0.289
C 0.321 -1.392 -0.317
H -3.083 1.628 0.603
H -3.722 0.765 -0.814
H -2.608 2.132 -1.035
H -0.784 1.277 1.146
H -0.330 1.785 -0.484
H 1.957 1.291 0.910
H 3.776 -0.383 0.886
H 1.297 -3.280 -0.623
H -0.642 -1.727 -0.669

Vibrational wavenumbers, cm⁻¹: 32, 80, 152, 208, 230, 342, 383, 394, 488, 609, 677, 739, 810, 842, 892, 979, 1005, 1007, 1015, 1046, 1090, 1106, 1169, 1189, 1219, 1238, 1251, 1274, 1279, 1356, 1417, 1446, 1482, 1501, 1506, 1522, 1534, 1613, 1653, 2973, 2999, 3002, 3056, 3147, 3169, 3174, 3187, 3228
Zero-point energy: 93.9 kcal/mol
Entropy at 298.15 K (vibrations below 60 cm^-1 counted as 60): 379.0 J/(mol K)
Rotational constants (GHz): 5.063, 0.907, 0.777

### CNc1snc(C(=O)OCCO)c1NC, C8H13N3O3S

28
CNc1snc(C(=O)OCCO)c1NC
C 0.959 -4.549 -0.092
N 0.971 -3.314 0.670
C 0.395 -2.203 0.107
S -0.696 -2.193 -1.214
N -0.882 -0.563 -1.270
C -0.146 -0.020 -0.307
C -0.103 1.454 -0.155
O 0.669 2.025 0.585
O -0.996 2.078 -0.919
C -0.941 3.515 -0.894
C -1.935 3.967 -1.933
O -1.593 3.495 -3.219
C 0.607 -0.897 0.514
N 1.485 -0.585 1.569
C 0.938 -0.891 2.895
H 1.436 -4.449 -1.071
H 1.469 -5.320 0.477
H -0.072 -4.869 -0.241
H 1.856 -3.079 1.100
H 0.069 3.835 -1.143
H -1.199 3.874 0.102
H -2.938 3.637 -1.647
H -1.933 5.054 -1.983
H -1.556 2.536 -3.167
H 1.715 0.398 1.515
H 1.688 -0.655 3.647
H 0.708 -1.952 2.959
H 0.025 -0.329 3.113

Vibrational wavenumbers, cm⁻¹: 25, 50, 60, 66, 87, 110, 129, 145, 170, 183, 203, 215, 254, 291, 297, 312, 332, 396, 420, 447, 496, 527, 550, 552, 662, 685, 715, 773, 807, 838, 864, 866, 916, 950, 1017, 1048, 1068, 1107, 1133, 1139, 1152, 1164, 1174, 1229, 1244, 1273, 1292, 1339, 1387, 1399, 1416, 1441, 1454, 1459, 1470, 1483, 1503, 1504, 1505, 1508, 1519, 1525, 1554, 1606, 1756, 3007, 3009, 3030, 3067, 3087, 3094, 3112, 3129, 3134, 3145, 3538, 3546, 3817
Zero-point energy: 140.1 kcal/mol
Entropy at 298.15 K (vibrations below 60 cm^-1 counted as 60): 541.9 J/(mol K)
Rotational constants (GHz): 1.029, 0.286, 0.231

### CO[C@@H]1C[C@H]2CCCC[C@H]2C1, C10H18O

29
CO[C@@H]1C[C@H]2CCCC[C@H]2C1
C -3.463 0.359 1.612
O -2.125 0.599 1.977
C -1.211 -0.123 1.168
C 0.169 -0.060 1.832
C 1.163 0.071 0.683
C 1.474 -1.275 0.029
C 2.201 -1.102 -1.299
C 1.362 -0.270 -2.263
C 1.048 1.100 -1.667
C 0.419 1.010 -0.279
C -1.024 0.486 -0.241
H -3.668 0.673 0.584
H -4.092 0.933 2.288
H -3.710 -0.703 1.705
H -1.567 -1.157 1.094
H 0.185 0.839 2.449
H 0.361 -0.916 2.479
H 2.103 0.521 1.013
H 0.543 -1.824 -0.146
H 2.064 -1.882 0.720
H 3.157 -0.598 -1.126
H 2.430 -2.075 -1.736
H 0.435 -0.806 -2.483
H 1.882 -0.145 -3.213
H 0.394 1.666 -2.334
H 1.981 1.664 -1.590
H 0.422 2.007 0.170
H -1.748 1.282 -0.415
H -1.182 -0.271 -1.010

Vibrational wavenumbers, cm⁻¹: 37, 120, 145, 179, 205, 246, 295, 322, 351, 377, 450, 456, 494, 590, 614, 669, 783, 814, 851, 862, 870, 912, 926, 942, 970, 1009, 1028, 1054, 1064, 1066, 1089, 1115, 1128, 1156, 1167, 1184, 1188, 1200, 1239, 1253, 1270, 1288, 1291, 1308, 1322, 1344, 1347, 1361, 1375, 1378, 1388, 1399, 1406, 1410, 1479, 1481, 1487, 1493, 1494, 1498, 1501, 1510, 1518, 2990, 2995, 3012, 3014, 3017, 3026, 3028, 3037, 3048, 3053, 3056, 3062, 3067, 3074, 3078, 3103, 3105, 3136
Zero-point energy: 168.2 kcal/mol
Entropy at 298.15 K (vibrations below 60 cm^-1 counted as 60): 413.4 J/(mol K)
Rotational constants (GHz): 2.343, 0.681, 0.613

### O=C(O)[C@@H](Cl)NS, C2H4ClNO2S

11
O=C(O)[C@@H](Cl)NS
O -0.557 -1.578 1.182
C 0.367 -0.860 0.914
O 1.585 -0.949 1.457
C 0.289 0.262 -0.102
Cl 0.903 -0.493 -1.662
N -1.029 0.739 -0.172
S -1.346 2.044 -1.197
H 1.571 -1.707 2.056
H 0.990 1.062 0.104
H -1.715 -0.003 -0.193
H -1.057 1.481 -2.386

Vibrational wavenumbers, cm⁻¹: 67, 118, 155, 185, 300, 336, 380, 468, 557, 640, 659, 691, 797, 885, 956, 1017, 1165, 1180, 1270, 1294, 1405, 1483, 1828, 2614, 3160, 3559, 3766
Zero-point energy: 44.2 kcal/mol
Entropy at 298.15 K (vibrations below 60 cm^-1 counted as 60): 371.8 J/(mol K)
Rotational constants (GHz): 2.711, 1.172, 0.935

### NC(=O)c1ccc([C@@](O)(Cc2cnsn2)NN/C=N/O)cc1, C12H14N6O3S

36
NC(=O)c1ccc([C@@](O)(Cc2cnsn2)NN/C=N/O)cc1
N 1.941 -3.371 -3.156
C 0.745 -2.710 -3.110
O -0.127 -2.893 -3.937
C 0.585 -1.724 -1.997
C -0.708 -1.376 -1.619
C -0.920 -0.473 -0.585
C 0.159 0.110 0.071
C -0.056 1.064 1.233
O -1.413 1.354 1.464
C 0.452 0.434 2.539
C -0.237 -0.855 2.855
C -1.600 -1.022 3.230
N -1.955 -2.278 3.430
S -0.633 -3.187 3.153
N 0.419 -2.003 2.776
N 0.762 2.269 1.025
N 0.817 2.829 -0.254
C -0.260 3.199 -1.005
N -1.464 3.169 -0.575
O -2.326 3.718 -1.551
C 1.456 -0.231 -0.315
C 1.670 -1.143 -1.339
H 1.993 -4.125 -3.818
H 2.494 -3.453 -2.323
H -1.537 -1.827 -2.145
H -1.924 -0.222 -0.276
H -1.692 1.986 0.775
H 0.281 1.159 3.337
H 1.519 0.248 2.458
H -2.317 -0.224 3.340
H 0.465 2.984 1.680
H 1.643 2.577 -0.765
H -0.024 3.567 -1.998
H -3.191 3.610 -1.152
H 2.301 0.216 0.192
H 2.683 -1.377 -1.638

Vibrational wavenumbers, cm⁻¹: 20, 26, 29, 37, 65, 68, 77, 120, 152, 156, 158, 176, 205, 248, 257, 277, 285, 300, 325, 354, 378, 403, 415, 431, 432, 450, 482, 505, 526, 534, 556, 585, 623, 641, 649, 671, 692, 716, 728, 736, 768, 791, 797, 808, 814, 847, 862, 882, 904, 931, 970, 983, 997, 1005, 1009, 1035, 1048, 1083, 1087, 1097, 1123, 1135, 1152, 1190, 1200, 1237, 1275, 1292, 1312, 1328, 1331, 1334, 1366, 1383, 1402, 1432, 1451, 1472, 1486, 1498, 1534, 1543, 1553, 1619, 1628, 1662, 1723, 1760, 3057, 3143, 3158, 3174, 3192, 3203, 3217, 3240, 3498, 3513, 3594, 3649, 3724, 3852
Zero-point energy: 171.3 kcal/mol
Entropy at 298.15 K (vibrations below 60 cm^-1 counted as 60): 623.4 J/(mol K)
Rotational constants (GHz): 0.246, 0.240, 0.146

### NC[C@@H]1[C@@H]2[C@H](B(O)O)[C@H]12, C5H10BNO2

19
NC[C@@H]1[C@@H]2[C@H](B(O)O)[C@H]12
N 1.070 -1.824 -0.204
C 1.511 -0.502 0.262
C 1.088 0.574 -0.721
C 0.163 1.697 -0.402
C -1.153 0.977 -0.219
B -1.601 0.022 0.955
O -1.288 -1.286 1.096
O -2.455 0.588 1.864
C -0.257 0.640 -1.379
H 1.255 -1.924 -1.194
H 1.569 -2.562 0.275
H 2.596 -0.441 0.383
H 1.069 -0.326 1.241
H 1.891 0.861 -1.395
H 0.299 2.740 -0.622
H -1.979 1.625 -0.512
H -0.612 -1.612 0.467
H -2.717 -0.052 2.528
H -0.451 0.806 -2.424

Vibrational wavenumbers, cm⁻¹: 73, 127, 193, 222, 240, 263, 322, 386, 465, 526, 570, 585, 666, 708, 724, 798, 827, 887, 926, 944, 961, 967, 1025, 1037, 1058, 1081, 1129, 1170, 1197, 1203, 1208, 1240, 1292, 1325, 1339, 1414, 1441, 1449, 1499, 1538, 1646, 3023, 3079, 3096, 3113, 3240, 3252, 3414, 3504, 3592, 3855
Zero-point energy: 99.8 kcal/mol
Entropy at 298.15 K (vibrations below 60 cm^-1 counted as 60): 382.1 J/(mol K)
Rotational constants (GHz): 2.305, 1.441, 1.024